Calculated reaction energies (gas phase, 298.15 K, ±0.5 to 1.3 kcal/mol)

reaction: heat of reaction (kcal/mol) | Gibbs energy of reaction (kcal/mol)
C=Cc1coc(S(N)(=O)=O)c1N(C#N)C(C)=O + 1,3-butadiene, C=CC=C → CC(=O)N(C#N)c1c(C2CC=CCC2)coc1S(N)(=O)=O: -39.8 | -24.4
C=Cc1coc(S(N)(=O)=O)c1N(C#N)C(C)=O + water, O → C=Cc1coc(S(N)(=O)=O)c1NC#N + acetic acid, CC(=O)O: -1.4 | -4.1
C=Cc1coc(S(N)(=O)=O)c1N(C#N)C(C)=O + chlorine, ClCl → C=Cc1coc(S(N)(=O)=O)c1N(C#N)C(=O)CCl + hydrogen chloride, Cl: -21.8 | -20.8
C=Cc1coc(S(N)(=O)=O)c1N(C#N)C(C)=O + water, O → CC(=O)N(C#N)c1c(C(C)O)coc1S(N)(=O)=O: -10.5 | 0.8
C=Cc1coc(S(N)(=O)=O)c1N(C#N)C(C)=O + hydrogen bromide, Br → CC(=O)N(C#N)c1c(C(C)Br)coc1S(N)(=O)=O: -15.0 | -3.9
C=Cc1coc(S(N)(=O)=O)c1N(C#N)C(C)=O + water, O → CC(=O)N(C#N)c1c(CCO)coc1S(N)(=O)=O: -9.2 | 2.1
C=Cc1coc(S(N)(=O)=O)c1N(C#N)C(C)=O + nitric acid, O[N+](=O)[O-] → C=Cc1c([N+](=O)[O-])oc(S(N)(=O)=O)c1N(C#N)C(C)=O + water, O: -21.5 | -20.1
C=Cc1coc(S(N)(=O)=O)c1N(C#N)C(C)=O + chlorine, ClCl → C=Cc1c(Cl)oc(S(N)(=O)=O)c1N(C#N)C(C)=O + hydrogen chloride, Cl: -26.2 | -25.7
C=Cc1csnn1 + hydrogen chloride, Cl → ClCCc1csnn1: -13.3 | -2.8
C=Cc1csnn1 + water, O → CC(O)c1csnn1: -9.9 | 1.0
C=Cc1csnn1 + hydrogen bromide, Br → BrCCc1csnn1: -15.4 | -4.9
C=Cc1csnn1 + hydrogen bromide, Br → CC(Br)c1csnn1: -15.2 | -4.6
C=Cc1csnn1 + hydrogen, [H][H] → CCc1csnn1: -28.8 | -20.5
C=Cc1csnn1 + methane, C → ethylene, C=C + Cc1csnn1: 6.2 | 4.8
C=Cc1csnn1 + nitric acid, O[N+](=O)[O-] → C=Cc1nnsc1[N+](=O)[O-] + water, O: -19.7 | -18.4
C=Cc1csnn1 + hydrogen chloride, Cl → CC(Cl)c1csnn1: -13.8 | -3.2
C=Cc1n[nH]c(C(C)C(F)(F)F)n1 + bromine, BrBr → CC(c1nc(C(Br)CBr)n[nH]1)C(F)(F)F: -25.7 | -14.1
C=Cc1n[nH]c(C(C)C(F)(F)F)n1 + methane, C → C=Cc1n[nH]c(CC(F)(F)F)n1 + ethane, CC: 4.3 | 3.1
C=Cc1n[nH]c(C(C)C(F)(F)F)n1 + water, O → CC(O)c1n[nH]c(C(C)C(F)(F)F)n1: -9.3 | 1.7
C=Cc1n[nH]c(C(C)C(F)(F)F)n1 + hydrogen chloride, Cl → CC(c1nc(CCCl)n[nH]1)C(F)(F)F: -13.0 | -2.4
C=Cc1n[nH]c(C(C)C(F)(F)F)n1 + hydrogen bromide, Br → CC(Br)c1n[nH]c(C(C)C(F)(F)F)n1: -15.5 | -4.7
C=Cc1n[nH]c(C(C)C(F)(F)F)n1 + hydrogen, [H][H] → CCc1n[nH]c(C(C)C(F)(F)F)n1: -28.6 | -20.3
C=Cc1n[nH]c(C(C)C(F)(F)F)n1 + methane, C → ethylene, C=C + Cc1n[nH]c(C(C)C(F)(F)F)n1: 6.3 | 4.9
C=Cc1n[nH]c(C(C)C(F)(F)F)n1 + 1,3-butadiene, C=CC=C → CC(c1nc(C2CC=CCC2)n[nH]1)C(F)(F)F: -38.0 | -23.3
C=Cc1n[nH]c(C)n1 + hydrogen bromide, Br → Cc1nc(CCBr)n[nH]1: -15.1 | -4.6
C=Cc1n[nH]c(C)n1 + hydrogen bromide, Br → Cc1nc(C(C)Br)n[nH]1: -15.4 | -4.9
C=Cc1n[nH]c(C)n1 + water, O → Cc1nc(CCO)n[nH]1: -9.3 | 2.0
C=Cc1n[nH]c(C)n1 + chlorine, ClCl → C=Cc1n[nH]c(CCl)n1 + hydrogen chloride, Cl: -25.5 | -24.5
C=Cc1n[nH]c(C)n1 + methane, C → ethylene, C=C + Cc1n[nH]c(C)n1: 6.4 | 5.0
C=Cc1n[nH]c(C)n1 + water, O → Cc1nc(C(C)O)n[nH]1: -9.5 | 1.4
C=Cc1n[nH]c(C)n1 + hydrogen chloride, Cl → Cc1nc(C(C)Cl)n[nH]1: -13.1 | -2.7
C=Cc1n[nH]c(C)n1 + 1,3-butadiene, C=CC=C → Cc1nc(C2CC=CCC2)n[nH]1: -37.8 | -23.4
C=Cc1n[nH]nc1Cl + hydrogen chloride, Cl → CC(Cl)c1n[nH]nc1Cl: -13.5 | -2.8
C=Cc1n[nH]nc1Cl + 1,3-butadiene, C=CC=C → Clc1n[nH]nc1C1CC=CCC1: -38.5 | -23.8
C=Cc1n[nH]nc1Cl + water, O → OCCc1n[nH]nc1Cl: -8.9 | 2.5
C=Cc1n[nH]nc1Cl + hydrogen bromide, Br → CC(Br)c1n[nH]nc1Cl: -16.0 | -5.2
C=Cc1n[nH]nc1Cl + methane, C → ethylene, C=C + Cc1n[nH]nc1Cl: 5.5 | 3.9
C=Cc1n[nH]nc1Cl + water, O → CC(O)c1n[nH]nc1Cl: -9.4 | 1.6
C=Cc1n[nH]nc1Cl + hydrogen, [H][H] → CCc1n[nH]nc1Cl: -29.5 | -21.1
C=Cc1n[nH]nc1Cl + hydrogen chloride, Cl → ClCCc1n[nH]nc1Cl: -13.2 | -3.0
C=Cc1nc(Br)no1 + water, O → CC(O)c1nc(Br)no1: -9.2 | 1.8
C=Cc1nc(Br)no1 + bromine, BrBr → BrCC(Br)c1nc(Br)no1: -22.8 | -11.5
C=Cc1nc(Br)no1 + methane, C → ethylene, C=C + Cc1nc(Br)no1: 5.0 | 3.4
C=Cc1nc(Br)no1 + hydrogen chloride, Cl → C=Cc1nc(Cl)no1 + hydrogen bromide, Br: 0.7 | 0.7
C=Cc1nc(Br)no1 + hydrogen bromide, Br → CC(Br)c1nc(Br)no1: -14.0 | -3.3
C=Cc1nc(Br)no1 + 1,3-butadiene, C=CC=C → Brc1noc(C2CC=CCC2)n1: -39.1 | -24.6
C=Cc1nc(Br)no1 + hydrogen bromide, Br → BrCCc1nc(Br)no1: -14.8 | -4.0
C=Cc1nc(Br)no1 + hydrogen chloride, Cl → CC(Cl)c1nc(Br)no1: -11.4 | -0.9
C=Cc1nc(C(=O)OC)nnc1CC(F)F + hydrogen chloride, Cl → COC(=O)c1nnc(CC(F)F)c(CCCl)n1: -14.0 | -3.1
C=Cc1nc(C(=O)OC)nnc1CC(F)F + chlorine, ClCl → C=Cc1nc(C(=O)OC)nnc1CC(F)(F)Cl + hydrogen chloride, Cl: -28.5 | -27.1
C=Cc1nc(C(=O)OC)nnc1CC(F)F + methane, C → C=Cc1nc(C(=O)OC)nnc1CC + FCF: 7.5 | 5.5
C=Cc1nc(C(=O)OC)nnc1CC(F)F + hydrogen chloride, Cl → COC(=O)c1nnc(CC(F)F)c(C(C)Cl)n1: -13.9 | -3.0
C=Cc1nc(C(=O)OC)nnc1CC(F)F + hydrogen, [H][H] → CCc1nc(C(=O)OC)nnc1CC(F)F: -29.5 | -21.0
C=Cc1nc(C(=O)OC)nnc1CC(F)F + water, O → COC(=O)c1nnc(CC(F)F)c(CCO)n1: -7.7 | 3.8
C=Cc1nc(C(=O)OC)nnc1CC(F)F + bromine, BrBr → COC(=O)c1nnc(CC(F)F)c(C(Br)CBr)n1: -24.6 | -12.5
C=Cc1nc(C(=O)OC)nnc1CC(F)F + chlorine, ClCl → C=Cc1nc(C(=O)OC)nnc1C(Cl)C(F)F + hydrogen chloride, Cl: -24.0 | -23.1
C=Cc1nc(C(C)NO)nnc1C(OCBr)C(C)(CCl)COC + chlorine, ClCl → C=Cc1nc(C(C)NO)nnc1C(OCBr)C(C)(COC)C(Cl)Cl + hydrogen chloride, Cl: -21.5 | -20.4
C=Cc1nc(C(C)NO)nnc1C(OCBr)C(C)(CCl)COC + bromine, BrBr → COCC(C)(CCl)C(OCBr)c1nnc(C(C)NO)nc1C(Br)CBr: -20.8 | -8.5
C=Cc1nc(C(C)NO)nnc1C(OCBr)C(C)(CCl)COC + hydrogen chloride, Cl → COCC(C)(CCl)C(OCBr)c1nnc(C(C)NO)nc1CCCl: -10.9 | 0.7
C=Cc1nc(C(C)NO)nnc1C(OCBr)C(C)(CCl)COC + 1,3-butadiene, C=CC=C → COCC(C)(CCl)C(OCBr)c1nnc(C(C)NO)nc1C1CC=CCC1: -36.7 | -21.4
C=Cc1nc(C(C)NO)nnc1C(OCBr)C(C)(CCl)COC + water, O → C=Cc1nc(C(C)NO)nnc1C(OCBr)C(C)(CO)COC + hydrogen chloride, Cl: 8.0 | 8.7
C=Cc1nc(C(C)NO)nnc1C(OCBr)C(C)(CCl)COC + hydrogen chloride, Cl → COCC(C)(CCl)C(OCBr)c1nnc(C(C)NO)nc1C(C)Cl: -11.2 | -0.2
C=Cc1nc(C(C)NO)nnc1C(OCBr)C(C)(CCl)COC + chlorine, ClCl → C=Cc1nc(C(C)NO)nnc1C(OCBr)C(CCl)(CCl)COC + hydrogen chloride, Cl: -26.9 | -25.7
C=Cc1nc(C(C)NO)nnc1C(OCBr)C(C)(CCl)COC + hydrogen chloride, Cl → C=Cc1nc(C(C)NO)nnc1C(OCCl)C(C)(CCl)COC + hydrogen bromide, Br: 1.2 | 1.1
C=Cc1nc(C(NC(=O)OC)C(C(=O)c2nnns2)C(C)C)ns1 + hydrogen chloride, Cl → COC(=O)NC(c1nsc(CCCl)n1)C(C(=O)c1nnns1)C(C)C: -12.1 | -1.3
C=Cc1nc(C(NC(=O)OC)C(C(=O)c2nnns2)C(C)C)ns1 + hydrogen, [H][H] → CCc1nc(C(NC(=O)OC)C(C(=O)c2nnns2)C(C)C)ns1: -29.8 | -21.5
C=Cc1nc(C(NC(=O)OC)C(C(=O)c2nnns2)C(C)C)ns1 + water, O → COC(=O)NC(c1nsc(C(C)O)n1)C(C(=O)c1nnns1)C(C)C: -12.0 | -0.8
C=Cc1nc(C(NC(=O)OC)C(C(=O)c2nnns2)C(C)C)ns1 + hydroxylamine, NO → C=Cc1nc(C(NC(=O)OC)C(C(=NO)c2nnns2)C(C)C)ns1 + water, O: -11.1 | -9.7
C=Cc1nc(C(NC(=O)OC)C(C(=O)c2nnns2)C(C)C)ns1 + water, O → C=Cc1nc(C(N)C(C(=O)c2nnns2)C(C)C)ns1 + COC(=O)O: 8.6 | 6.5
C=Cc1nc(C(NC(=O)OC)C(C(=O)c2nnns2)C(C)C)ns1 + bromine, BrBr → COC(=O)NC(c1nsc(C(Br)CBr)n1)C(C(=O)c1nnns1)C(C)C: -24.5 | -12.1
C=Cc1nc(C(NC(=O)OC)C(C(=O)c2nnns2)C(C)C)ns1 + water, O → C=Cc1nc(C(NC(=O)OC)C(C(C)C)C(O)(O)c2nnns2)ns1: -2.4 | 9.5
C=Cc1nc(C(NC(=O)OC)C(C(=O)c2nnns2)C(C)C)ns1 + hydrogen cyanide, C#N → C=Cc1nc(C(NC(=O)OC)C(C(C)C)C(O)(C#N)c2nnns2)ns1: -9.8 | 2.7
C=Cc1nc(C=C)c2nnn(CB(O)O)c2c1OC(F)(F)F + hydrogen bromide, Br → C=Cc1nc(CCBr)c2nnn(CB(O)O)c2c1OC(F)(F)F: -17.2 | -6.5
C=Cc1nc(C=C)c2nnn(CB(O)O)c2c1OC(F)(F)F + hydrogen chloride, Cl → C=Cc1nc(C(C)Cl)c(OC(F)(F)F)c2c1nnn2CB(O)O: -12.2 | -1.5
C=Cc1nc(C=C)c2nnn(CB(O)O)c2c1OC(F)(F)F + hydrogen, [H][H] → C=Cc1nc(CC)c(OC(F)(F)F)c2c1nnn2CB(O)O: -26.7 | -18.1
C=Cc1nc(C=C)c2nnn(CB(O)O)c2c1OC(F)(F)F + 1,3-butadiene, C=CC=C → C=Cc1nc(C2CC=CCC2)c2nnn(CB(O)O)c2c1OC(F)(F)F: -38.0 | -23.1
C=Cc1nc(C=C)c2nnn(CB(O)O)c2c1OC(F)(F)F + bromine, BrBr → C=Cc1nc(C(Br)CBr)c(OC(F)(F)F)c2c1nnn2CB(O)O: -24.6 | -12.5
C=Cc1nc(C=C)c2nnn(CB(O)O)c2c1OC(F)(F)F + hydrogen, [H][H] → C=Cc1nc(CC)c2nnn(CB(O)O)c2c1OC(F)(F)F: -26.8 | -18.5
C=Cc1nc(C=C)c2nnn(CB(O)O)c2c1OC(F)(F)F + hydrogen chloride, Cl → C=Cc1nc(C(C)Cl)c2nnn(CB(O)O)c2c1OC(F)(F)F: -15.3 | -4.5
C=Cc1nc(C=C)c2nnn(CB(O)O)c2c1OC(F)(F)F + bromine, BrBr → C=Cc1nc(C(Br)CBr)c2nnn(CB(O)O)c2c1OC(F)(F)F: -23.2 | -11.3
C=Cc1nc(CC(=O)C2CCCC2)nc2cnncc12 + bromine, BrBr → O=C(Cc1nc(C(Br)CBr)c2cnncc2n1)C1CCCC1: -25.7 | -13.3
C=Cc1nc(CC(=O)C2CCCC2)nc2cnncc12 + chlorine, ClCl → C=Cc1nc(CC(=O)C2CCCC2)nc2cnnc(Cl)c12 + hydrogen chloride, Cl: -25.4 | -24.5
C=Cc1nc(CC(=O)C2CCCC2)nc2cnncc12 + hydrogen, [H][H] → CCc1nc(CC(=O)C2CCCC2)nc2cnncc12: -29.8 | -21.3
C=Cc1nc(CC(=O)C2CCCC2)nc2cnncc12 + hydrogen chloride, Cl → CC(Cl)c1nc(CC(=O)C2CCCC2)nc2cnncc12: -13.6 | -2.6
C=Cc1nc(CC(=O)C2CCCC2)nc2cnncc12 + hydrogen bromide, Br → CC(Br)c1nc(CC(=O)C2CCCC2)nc2cnncc12: -16.1 | -4.7
C=Cc1nc(CC(=O)C2CCCC2)nc2cnncc12 + water, O → C=Cc1nc(CC(O)(O)C2CCCC2)nc2cnncc12: -8.1 | 4.0
C=Cc1nc(CC(=O)C2CCCC2)nc2cnncc12 + nitric acid, O[N+](=O)[O-] → C=Cc1nc(CC(=O)C2CCCC2)nc2c([N+](=O)[O-])nncc12 + water, O: -22.1 | -20.9
C=Cc1nc(CC(=O)C2CCCC2)nc2cnncc12 + chlorine, ClCl → C=Cc1nc(CC(=O)C2CCC(Cl)C2)nc2cnncc12 + hydrogen chloride, Cl: -32.1 | -31.3
C=Cc1nc(CNC(OCC)c2cnnc(NN)n2)nnc1C=O + water, O → CCOC(NCc1nnc(C=O)c(C(C)O)n1)c1cnnc(NN)n1: -8.7 | 1.9
C=Cc1nc(CNC(OCC)c2cnnc(NN)n2)nnc1C=O + hydrogen chloride, Cl → CCOC(NCc1nnc(C=O)c(CCCl)n1)c1cnnc(NN)n1: -17.8 | -6.8
C=Cc1nc(CNC(OCC)c2cnnc(NN)n2)nnc1C=O + hydrogen bromide, Br → CCOC(NCc1nnc(C=O)c(C(C)Br)n1)c1cnnc(NN)n1: -17.2 | -6.0
C=Cc1nc(CNC(OCC)c2cnnc(NN)n2)nnc1C=O + water, O → CCOC(NCc1nnc(C=O)c(CCO)n1)c1cnnc(NN)n1: -11.0 | 0.7
C=Cc1nc(CNC(OCC)c2cnnc(NN)n2)nnc1C=O + water, O → C=Cc1nc(CNC(OCC)c2cnnc(NN)n2)nnc1C(O)O: -9.3 | 1.9
C=Cc1nc(CNC(OCC)c2cnnc(NN)n2)nnc1C=O + methane, C → C=Cc1nc(C)nnc1C=O + CCOC(NC)c1cnnc(NN)n1: 3.9 | -2.0
C=Cc1nc(CNC(OCC)c2cnnc(NN)n2)nnc1C=O + hydrogen, [H][H] → CCOC(NCc1nnc(C=O)c(CC)n1)c1cnnc(NN)n1: -30.1 | -21.5
C=Cc1nc(CNC(OCC)c2cnnc(NN)n2)nnc1C=O + hydrogen peroxide, OO → C=Cc1nc(CNC(OCC)c2cnnc(NN)n2)nnc1C(=O)O + water, O: -88.5 | -87.5